# Computed heats of reaction (gas phase, 298.15 K, ±0.02 eV)

| reaction | type | reaction enthalpy (eV) | Gibbs energy of reaction (eV) |
| --- | --- | --- | --- |
| CN(C)CF + chlorine (ClCl) = CN(C)C(F)Cl + hydrogen chloride (Cl) | chlorination of a saturated carbon | -1.364 | -1.337 |
| CN(C)CF + chlorine (ClCl) = CN(CF)CCl + hydrogen chloride (Cl) | chlorination of a saturated carbon | -1.341 | -1.327 |